# Bond lengths and angles, computed (isolated molecules, atoms numbered as in the SMILES, hydrogens last)

## COc1ccc2cc(SC)oc2c1

bond,length (Å)
C1-O2,1.413
O2-C3,1.359
C3:C4,1.409
C4:C5,1.379
C5:C6,1.401
C6:C7,1.438
C7:C8,1.356
C8-S9,1.731
S9-C10,1.809
C8:O11,1.383
O11:C12,1.361
C12:C13,1.390
C13:C3,1.389
C12:C6,1.392

angle,value (degrees)
C1-O2-C3,116.8
O2-C3-C4,114.8
O2-C3-C13,123.8
C4-C3-C13,121.3
C3-C4-C5,121.3
C4-C5-C6,118.7
C5-C6-C7,136.2
C5-C6-C12,118.4
C7-C6-C12,105.5
C6-C7-C8,106.3
C7-C8-S9,130.8
C7-C8-O11,111.5
S9-C8-O11,117.6
C8-S9-C10,99.8

## CN(C)/C(Cc1ccc(Cl)cc1)=N/O

bond,length (Å)
C1-N2,1.455
N2-C3,1.452
N2-C4,1.386
C4-C5,1.504
C5-C6,1.512
C6:C7,1.394
C7:C8,1.390
C8:C9,1.388
C9-Cl10,1.733
C9:C11,1.387
C11:C12,1.390
C4=N13,1.288
N13-O14,1.420
C12:C6,1.394

angle,value (degrees)
C1-N2-C3,112.7
C1-N2-C4,116.9
C3-N2-C4,115.7
N2-C4-C5,118.2
N2-C4-N13,117.7
C5-C4-N13,124.1
C4-C5-C6,113.9
C5-C6-C7,121.3
C5-C6-C12,120.0
C7-C6-C12,118.6
C6-C7-C8,120.8
C7-C8-C9,119.4
C8-C9-Cl10,119.5
C8-C9-C11,121.0